## Computed tautomers (isolated molecules, 298.15 K, ±0.4 to 0.9 kcal/mol)

tautomer A	tautomer B	ΔH (A to B) (kcal/mol)	ΔG (A to B) (kcal/mol)	B at equilibrium (%)
O=C(c1cnon1)C(B(O)O)c1nnnn1C#CCCO	O=C(C(B(O)O)=C1NN=NN1C#CCCO)c1cnon1	2.0	3.4	<1
O=C(c1cnon1)C(B(O)O)c1nnnn1C#CCCO	OCCC#Cn1nnnc1C(B(O)O)=C(O)c1cnon1	-0.7	0.0	50
O=C(c1cnon1)C(B(O)O)c1nnnn1C#CCCO	O=C(C(B(O)O)=C1N=NNN1C#CCCO)c1cnon1	27.3	27.5	<1
O=C(c1nc(S)nc2snnc12)C(O)c1ccncn1	OC(=C(O)c1nc(S)nc2snnc12)c1ccncn1	-8.7	-7.8	>99
O=C(c1nc(S)nc2snnc12)C(O)c1ccncn1	O=C(c1ccncn1)C(O)c1nc(S)nc2snnc12	-3.8	-3.6	>99
O=C(c1nc(S)nc2snnc12)C(O)c1ccncn1	O=C(C(=O)c1[nH]c(=S)nc2c1NNS2)c1ccncn1	27.0	26.7	<1
O=C(c1nc(S)nc2snnc12)C(O)c1ccncn1	O=C(C(=O)C1NC(S)=Nc2snnc21)c1ccncn1	8.9	8.3	<1
O=C(c1snnc1F)C(Cl)[N+](=O)[O-]	O=[N+]([O-])C(Cl)=C(O)c1snnc1F	2.2	2.7	1
O=C(c1snnc1F)C(Cl)[N+](=O)[O-]	O=C(C(Cl)=[N+]([O-])O)c1snnc1F	10.3	10.2	<1
O=CC(=NO)c1cc(CCO)ncn1	O=CC(N=O)C1=CC(=CCO)N=CN1	41.7	39.6	<1
O=CC(=NO)c1cc(CCO)ncn1	O=NC(=CO)C1=CC(=CCO)NC=N1	28.0	27.7	<1
O=CC(=NO)c1cc(CCO)ncn1	O=NC(=CO)C1=CC(=CCO)N=CN1	37.3	36.0	<1
O=CC(=NO)c1cc(CCO)ncn1	O=CC(=NO)C1=CC(=CCO)NC=N1	14.7	14.4	<1
O=CC(=O)c1nnn[nH]1	O=CC(=O)c1nn[nH]n1	1.7	1.2	11
O=CC(=O)c1nnn[nH]1	O=CC(O)=C1N=NN=N1	18.8	19.0	<1
O=CC(Cl)C(c1[nH]cc2ccccc12)C1CCCCC1	OC=C(Cl)C(c1[nH]cc2ccccc12)C1CCCCC1	3.9	3.9	<1